# Calculated conformers (isolated molecules, atoms numbered as in the SMILES, hydrogens last, ±0.4 kJ/mol)

## COCCN(C)/C=C/[Si](C)(C)C

conformer	shape	energy above the lowest (kJ/mol)
1	C1-O2-C3-C4 -176°; O2-C3-C4-N5 67°; C3-C4-N5-C6 -78°; C4-N5-C7-C8 -158°; C7-C8-Si9-C10 -3°	0.0
2	C1-O2-C3-C4 -179°; O2-C3-C4-N5 67°; C3-C4-N5-C6 -77°; C4-N5-C7-C8 -158°; C7-C8-Si9-C10 -123°	0.0
3	C1-O2-C3-C4 179°; O2-C3-C4-N5 -179°; C3-C4-N5-C6 -72°; C4-N5-C7-C8 -157°; C7-C8-Si9-C10 -124°	2.7
4	C1-O2-C3-C4 178°; O2-C3-C4-N5 -179°; C3-C4-N5-C6 -80°; C4-N5-C7-C8 7°; C7-C8-Si9-C10 0°	5.9

## COCCN(C)/C=C/c1ccncc1

conformer	shape	energy above the lowest (kJ/mol)
1	C1-O2-C3-C4 177°; O2-C3-C4-N5 -67°; C3-C4-N5-C6 78°; C4-N5-C7-C8 156°; C7-C8-C9-C10 -15°	0.0
2	C1-O2-C3-C4 178°; O2-C3-C4-N5 -65°; C3-C4-N5-C6 79°; C4-N5-C7-C8 158°; C7-C8-C9-C10 169°	0.1
3	C1-O2-C3-C4 174°; O2-C3-C4-N5 -66°; C3-C4-N5-C6 -70°; C4-N5-C7-C8 -161°; C7-C8-C9-C10 173°	1.8
4	C1-O2-C3-C4 172°; O2-C3-C4-N5 -69°; C3-C4-N5-C6 -72°; C4-N5-C7-C8 -155°; C7-C8-C9-C10 -167°	1.9
5	C1-O2-C3-C4 180°; O2-C3-C4-N5 -180°; C3-C4-N5-C6 -72°; C4-N5-C7-C8 -156°; C7-C8-C9-C10 15°	3.9

## COCCN(C)/C=C\c1ccncc1

conformer	shape	energy above the lowest (kJ/mol)
1	C1-O2-C3-C4 -177°; O2-C3-C4-N5 61°; C3-C4-N5-C6 -92°; C4-N5-C7-C8 -151°; C7-C8-C9-C10 35°	0.0
2	C1-O2-C3-C4 -176°; O2-C3-C4-N5 60°; C3-C4-N5-C6 -94°; C4-N5-C7-C8 36°; C7-C8-C9-C10 37°	2.2
3	C1-O2-C3-C4 85°; O2-C3-C4-N5 179°; C3-C4-N5-C6 -87°; C4-N5-C7-C8 29°; C7-C8-C9-C10 45°	9.0

## COCN(C)/C=C/C(=O)OC

conformer	shape	energy above the lowest (kJ/mol)
1	C1-O2-C3-N4 -67°; O2-C3-N4-C5 -63°; C3-N4-C6-C7 -167°; C6-C7-C8-O9 -1°; C7-C8-O10-C11 180°	0.0
2	C1-O2-C3-N4 -66°; O2-C3-N4-C5 -63°; C3-N4-C6-C7 -166°; C6-C7-C8-O9 180°; C7-C8-O10-C11 -180°	4.3
3	C1-O2-C3-N4 178°; O2-C3-N4-C5 -69°; C3-N4-C6-C7 -162°; C6-C7-C8-O9 1°; C7-C8-O10-C11 180°	7.1
4	C1-O2-C3-N4 177°; O2-C3-N4-C5 -70°; C3-N4-C6-C7 -162°; C6-C7-C8-O9 -179°; C7-C8-O10-C11 -179°	10.9